# Reaction enthalpies from bond strengths (computed, isolated molecules, 298.15 K, bond dissociation enthalpies in kcal/mol, machine-learned potential, ±0.6 kcal/mol)

CN(C)c1ccc2nc(C(=O)O)[nH]c2c1 + C -> COC(=O)c1nc2ccc(N(C)C)cc2[nH]1 + [H][H]: ΔH 24.8 kcal/mol
  broken: O-H in CN(C)c1ccc2nc(C(=O)O)[nH]c2c1 114.0, C-H in C 104.7
  formed: O-C in COC(=O)c1nc2ccc(N(C)C)cc2[nH]1 89.8, H-H in [H][H] 104.1